Geometry of C=C(/C=C\c1ccc(N)cc1)CCO, C12H15NO, computed (gas phase, Å, at the energy minimum)

29
C=C(/C=C\c1ccc(N)cc1)CCO C12H15NO
C 1.4718 2.6406 -2.1234
C 0.8830 1.8345 -1.2236
C -0.5093 2.1197 -0.8412
C -1.4258 1.3404 -0.2394
C -1.3518 -0.0960 0.0736
C -1.6907 -0.5633 1.3459
C -1.6459 -1.9145 1.6537
C -1.2808 -2.8502 0.6829
N -1.2991 -4.2153 0.9696
C -0.9724 -2.3957 -0.6009
C -1.0096 -1.0408 -0.8959
C 1.6965 0.7827 -0.5145
C 1.9109 1.1447 0.9508
O 2.6488 2.3452 1.1053
H 0.9254 3.4450 -2.5983
H 2.5027 2.4941 -2.4138
H -0.8228 3.1349 -1.0605
H -2.3614 1.8215 0.0267
H -1.9800 0.1448 2.1116
H -1.9048 -2.2513 2.6492
H -0.6988 -4.7711 0.3839
H -1.1700 -4.4367 1.9423
H -0.7130 -3.1094 -1.3722
H -0.7752 -0.7066 -1.8982
H 1.2190 -0.1939 -0.5593
H 2.6703 0.7056 -0.9993
H 2.4971 0.3680 1.4379
H 0.9465 1.2132 1.4621
H 2.2394 3.0099 0.5452

Rotational constants (GHz): 1.253, 0.378, 0.356